# Enthalpies of homolysis, calculated (isolated molecules, 298.15 K, some bonds left out, ±0.02 eV)

## COCSCS(C)(=O)=O

bond: radicals formed; enthalpy of homolysis (eV)
C-S: [CH2]SCOC + C[S](=O)=O; 2.782
C-S: COCSC[S](=O)=O + [CH3]; 3.088
C-S: [CH2]OC + CS(=O)(=O)C[S]; 3.178
C-S: COC[S] + [CH2]S(C)(=O)=O; 3.299
C-O: C[O] + [CH2]SCS(C)(=O)=O; 3.471
C-O: [CH3] + CS(=O)(=O)CSC[O]; 3.590
C-H: CO[CH]SCS(C)(=O)=O + [H]; 3.999
C-H: COCS[CH]S(C)(=O)=O + [H]; 4.040
C-H: [CH2]OCSCS(C)(=O)=O + [H]; 4.162

## C1CCC(C2CC2)CC1

C-H: C1CC[C](C2CC2)CC1 + [H]; 4.177
C-C: [CH]1CCCCC1 + [CH]1CC1; 4.264
C-H: [CH]1CCCC(C2CC2)C1 + [H]; 4.289
C-H: [CH]1CCC(C2CC2)CC1 + [H]; 4.295
C-H: [CH]1CCCCC1C1CC1 + [H]; 4.305
C-H: C1CCC([C]2CC2)CC1 + [H]; 4.616
C-H: [CH]1CC1C1CCCCC1 + [H]; 4.719

## CP(C)C(O)S

C-P: C[P]C + O[CH]S; 2.854
C-S: CP(C)[CH]O + [SH]; 2.997
C-P: [CH3] + C[P]C(O)S; 3.258
C-O: CP(C)[CH]S + [OH]; 3.700
S-H: CP(C)C(O)[S] + [H]; 3.734
C-H: CP(C)[C](O)S + [H]; 3.861
O-H: CP(C)C([O])S + [H]; 4.186
C-H: [CH2]P(C)C(O)S + [H]; 4.276

## O=NC(F)CC1CCC1

C-N: [N]=O + F[CH]CC1CCC1; 1.781
C-C: O=N[CH]F + [CH2]C1CCC1; 2.787
C-H: O=N[C](F)CC1CCC1 + [H]; 3.108
C-F: O=N[CH]CC1CCC1 + [F]; 3.624
C-C: [CH2]C(F)N=O + [CH]1CCC1; 3.901
C-H: O=NC(F)[CH]C1CCC1 + [H]; 4.179
C-H: O=NC(F)C[C]1CCC1 + [H]; 4.280
C-H: O=NC(F)CC1C[CH]C1 + [H]; 4.346
C-H: O=NC(F)CC1[CH]CC1 + [H]; 4.363

## O=CC1CCCC1S

C-S: O=CC1[CH]CCC1 + [SH]; 3.116
C-C: [CH]=O + SC1[CH]CCC1; 3.470
C-H: O=C[C]1CCCC1S + [H]; 3.667
S-H: O=CC1CCCC1[S] + [H]; 3.785
C-H: O=[C]C1CCCC1S + [H]; 3.884
C-H: O=CC1CCC[C]1S + [H]; 3.918
C-H: O=CC1[CH]CCC1S + [H]; 4.187
C-H: O=CC1CC[CH]C1S + [H]; 4.188
C-H: O=CC1C[CH]CC1S + [H]; 4.224

## CCCC(=O)OCBr

C-Br: [CH2]OC(=O)CCC + [Br]; 2.956
C-C: [CH2]C + [CH2]C(=O)OCBr; 3.716
C-O: CCCC([O])=O + [CH2]Br; 3.762
C-C: [CH3] + [CH2]CC(=O)OCBr; 3.900
C-H: CC[CH]C(=O)OCBr + [H]; 4.071
C-C: [CH2]CC + O=[C]OCBr; 4.131
C-O: CCC[C]=O + [O]CBr; 4.193
C-H: C[CH]CC(=O)OCBr + [H]; 4.301
C-H: CCCC(=O)O[CH]Br + [H]; 4.315
C-H: [CH2]CCC(=O)OCBr + [H]; 4.424

## O=CC1CCN(CO)C1

C-N: O=CC1CC[N]C1 + [CH2]O; 3.431
C-C: [CH]=O + OCN1C[CH]CC1; 3.513
C-H: O=C[C]1CCN(CO)C1 + [H]; 3.769
C-H: O=[C]C1CCN(CO)C1 + [H]; 3.886
C-H: O=CC1[CH]N(CO)CC1 + [H]; 3.899
C-O: [CH2]N1CCC(C=O)C1 + [OH]; 3.922
C-H: O=CC1C[CH]N(CO)C1 + [H]; 3.972
C-H: O=CC1CCN([CH]O)C1 + [H]; 4.076
C-H: O=CC1[CH]CN(CO)C1 + [H]; 4.250
O-H: [O]CN1CCC(C=O)C1 + [H]; 4.557

## CC(=O)CC#C[N+](=O)[O-]

C-C: C[C]=O + [CH2]C#C[N+](=O)[O-]; 3.068
C-N: [C]#CCC(C)=O + O=[N+][O-]; 3.321
C-H: CC(=O)[CH]C#C[N+](=O)[O-] + [H]; 3.695
C-C: [CH3] + O=[C]CC#C[N+](=O)[O-]; 3.758
C-H: [CH2]C(=O)CC#C[N+](=O)[O-] + [H]; 4.162
C-C: [CH2]C(C)=O + [C]#C[N+](=O)[O-]; 5.275